Geometry, computed (isolated molecules, Å, at the energy minimum):

58
C20H38
H 1.2026 0.9056 -1.5226
C 1.1532 -0.1822 -1.5506
H -0.6612 1.0990 3.3671
H -2.4443 -0.9243 -3.0624
C 1.7918 2.1750 0.7662
H 2.8327 2.1876 1.1005
H 2.0429 -1.2226 1.3631
H 3.6181 0.7747 -0.3090
C 1.1291 3.4259 1.3304
H -0.5012 4.7765 0.9943
C -0.1545 3.8103 0.6207
C -0.1510 0.3039 0.6341
H -1.4573 -2.6592 -4.0295
H 1.8392 4.2526 1.2553
C 2.5419 -0.7743 -1.3246
C -1.4294 0.4549 2.9375
H 1.0352 0.9476 2.2807
H -1.4153 2.6573 1.8799
H 0.9286 3.2860 2.3980
H -1.7961 -0.8599 1.3585
H 1.8345 2.2660 -0.3202
H -2.1870 3.2031 0.4178
H -2.3046 -3.5902 -2.7970
H 0.4723 -2.3440 -2.5103
H 0.2307 -2.3230 1.7383
H 2.4413 -1.8607 -1.2387
C 0.0807 -0.7098 -0.5638
H 3.0525 0.0405 2.0053
H -0.2894 -3.3055 -1.2715
H 3.1636 -0.5899 -2.2041
C -2.3202 -1.8261 -0.6074
H 0.6799 -1.2469 3.0646
C 1.2283 0.8096 1.2128
H -2.0258 -2.4959 0.2008
C -1.6782 -0.3958 -2.4953
C -0.9062 -0.4333 1.8020
H 4.1401 -0.8371 0.1012
H -0.7029 1.6933 -0.9176
C -1.0480 1.4436 0.0899
C -1.2574 2.7845 0.8128
H 0.0479 3.9414 -0.4474
C 2.3961 -0.2129 1.1677
C -0.1525 -1.5969 2.4531
C -1.1144 -1.3279 -1.4121
C 3.2528 -0.2309 -0.0958
H -0.9266 -0.0569 -3.2063
H -0.8368 -2.1277 3.1164
H -1.7980 -0.1849 3.7403
C -1.3203 -3.2885 -3.1516
H -2.1513 0.4814 -2.0631
H 0.8658 -0.4217 -2.5706
H 0.5192 -1.5946 -0.0973
H -2.0365 0.9992 -0.0439
H -2.9099 -1.0091 -0.1949
C -0.4954 -2.5910 -2.0745
H -2.2612 1.0777 2.6198
H -2.9839 -2.3818 -1.2699
H -0.8045 -4.1917 -3.4769

Structure: CCC(C)(C)[C@H]1CCCC[C@H]2CCCCC[C@]21C(C)C